# Enthalpies of isomers, calculated (gas phase, 298.15 K)

## C7H10F3NO (±0.2 kcal/mol)

{"isomer": "NC(=O)[C@@H]1CC[C@@H](C(F)(F)F)C1", "delta_h_relative_to_the_lowest_isomer_listed_kcal_per_mol": 0.0}
{"isomer": "NC(=O)[C@@H]1CC[C@H](C(F)(F)F)C1", "delta_h_relative_to_the_lowest_isomer_listed_kcal_per_mol": 0.6}

## C13H17BN4O2 (±0.9 kcal/mol)

{"isomer": "C[C@H](C[C@H](C)c1ccncc1)c1nncc(B(O)O)n1", "delta_h_relative_to_the_lowest_isomer_listed_kcal_per_mol": 0.0}
{"isomer": "OB(OCCCc1ccc2c(c1)CCC2)c1nn[nH]n1", "delta_h_relative_to_the_lowest_isomer_listed_kcal_per_mol": 9.1}